## Computed vibrations (isolated molecules, harmonic)

### CS(=O)(=O)c1cc([N+](=O)[O-])c(/C=N\O)c(NN)n1, C7H9N5O5S

Harmonic vibrations (cm^-1): 27, 33, 36, 66, 89, 108, 117, 169, 181, 185, 200, 215, 228, 246, 274, 281, 320, 348, 372, 419, 423, 442, 481, 497, 506, 530, 554, 598, 656, 677, 722, 754, 765, 782, 802, 871, 887, 897, 918, 933, 954, 976, 982, 1041, 1114, 1184, 1202, 1210, 1290, 1323, 1328, 1347, 1359, 1372, 1386, 1388, 1432, 1456, 1462, 1468, 1535, 1598, 1611, 1647, 1691, 1708, 3063, 3169, 3183, 3217, 3253, 3466, 3551, 3632, 3832
Zero-point energy: 118.7 kcal/mol
Entropy at 298.15 K (vibrations below 60 cm^-1 counted as 60): 565.6 J/(mol K)
Rotational constants (GHz): 0.541, 0.295, 0.210

### NC(=O)[C@@H]1C(=O)OC[C@H]1C(F)F, C6H7F2NO3

Harmonic vibrations (cm^-1): 56, 65, 80, 138, 156, 211, 238, 292, 353, 408, 429, 470, 541, 584, 603, 629, 652, 706, 731, 746, 906, 929, 965, 999, 1072, 1096, 1122, 1140, 1164, 1167, 1217, 1222, 1260, 1281, 1341, 1375, 1398, 1407, 1418, 1442, 1533, 1629, 1762, 1829, 3047, 3086, 3095, 3144, 3167, 3544, 3703
Zero-point energy: 88.0 kcal/mol
Entropy at 298.15 K (vibrations below 60 cm^-1 counted as 60): 432.8 J/(mol K)
Rotational constants (GHz): 1.334, 0.766, 0.556

### c1cc2c(c3c1CCNC3)SC2, C10H11NS

Harmonic vibrations (cm^-1): 95, 114, 178, 195, 214, 309, 342, 402, 426, 451, 488, 521, 547, 576, 642, 671, 722, 747, 799, 830, 845, 897, 920, 955, 968, 982, 1016, 1045, 1079, 1093, 1134, 1166, 1171, 1209, 1216, 1219, 1258, 1271, 1291, 1335, 1348, 1378, 1415, 1455, 1469, 1476, 1484, 1499, 1511, 1519, 1626, 1657, 2931, 2942, 3038, 3062, 3083, 3085, 3093, 3149, 3170, 3196, 3543
Zero-point energy: 119.3 kcal/mol
Entropy at 298.15 K (vibrations below 60 cm^-1 counted as 60): 403.2 J/(mol K)
Rotational constants (GHz): 1.603, 0.654, 0.474

### O=C(Cc1ccc([N+](=O)[O-])cc1)/N=C/C1CCC1, C13H14N2O3

Harmonic vibrations (cm^-1): 10, 23, 27, 49, 57, 67, 85, 113, 159, 182, 221, 236, 306, 328, 358, 368, 418, 423, 501, 529, 559, 583, 638, 640, 661, 696, 729, 768, 774, 795, 834, 852, 866, 876, 891, 906, 942, 956, 962, 982, 985, 986, 997, 1036, 1040, 1106, 1120, 1134, 1146, 1166, 1198, 1208, 1225, 1235, 1249, 1255, 1262, 1277, 1281, 1311, 1334, 1346, 1385, 1386, 1400, 1448, 1473, 1485, 1492, 1518, 1535, 1586, 1649, 1655, 1706, 1766, 3037, 3056, 3063, 3066, 3072, 3079, 3123, 3132, 3134, 3144, 3185, 3193, 3233, 3234
Zero-point energy: 159.4 kcal/mol
Entropy at 298.15 K (vibrations below 60 cm^-1 counted as 60): 552.3 J/(mol K)
Rotational constants (GHz): 0.533, 0.304, 0.222

### [N-]=[N+]=NC1CCCCC1, C6H11N3

Harmonic vibrations (cm^-1): 56, 96, 198, 228, 329, 339, 390, 447, 455, 522, 577, 732, 800, 800, 861, 900, 907, 942, 950, 1036, 1052, 1073, 1094, 1126, 1179, 1216, 1262, 1292, 1295, 1302, 1339, 1360, 1373, 1388, 1390, 1392, 1404, 1488, 1493, 1495, 1500, 1513, 2163, 3016, 3019, 3022, 3025, 3029, 3071, 3082, 3082, 3086, 3087, 3095
Zero-point energy: 109.2 kcal/mol
Entropy at 298.15 K (vibrations below 60 cm^-1 counted as 60): 375.0 J/(mol K)
Rotational constants (GHz): 3.254, 1.076, 0.978

### COc1nc(OC(C)=O)c[nH]1, C6H8N2O3

Harmonic vibrations (cm^-1): 45, 61, 90, 107, 143, 164, 219, 268, 348, 352, 393, 465, 524, 579, 601, 655, 726, 734, 740, 771, 936, 997, 1027, 1063, 1071, 1081, 1111, 1190, 1226, 1252, 1282, 1322, 1391, 1412, 1472, 1482, 1488, 1494, 1512, 1537, 1613, 1636, 1808, 3060, 3067, 3140, 3144, 3178, 3184, 3339, 3690
Zero-point energy: 91.8 kcal/mol
Entropy at 298.15 K (vibrations below 60 cm^-1 counted as 60): 434.6 J/(mol K)
Rotational constants (GHz): 3.303, 0.570, 0.489